Vibrations (calculated, isolated molecules, harmonic)

C#Cn1nnc(O[C@@](C(C)C)(n2cnnn2)S(C)(=O)=O)n1, C9H12N8O3S

Harmonic vibrations (cm^-1): 33, 36, 52, 60, 76, 98, 118, 130, 146, 172, 183, 195, 212, 213, 252, 258, 269, 282, 312, 319, 331, 358, 368, 403, 430, 438, 474, 513, 533, 573, 601, 612, 664, 667, 702, 705, 729, 754, 766, 791, 870, 879, 928, 954, 975, 980, 984, 988, 993, 1011, 1033, 1081, 1105, 1124, 1161, 1165, 1196, 1199, 1201, 1226, 1243, 1268, 1329, 1352, 1360, 1386, 1392, 1396, 1417, 1432, 1437, 1440, 1450, 1470, 1494, 1501, 1508, 1514, 1528, 1579, 2230, 3056, 3058, 3060, 3067, 3130, 3134, 3145, 3160, 3173, 3202, 3315, 3465
Zero-point energy: 149.5 kcal/mol
Entropy at 298.15 K (vibrations below 60 cm^-1 counted as 60): 606.3 J/(mol K)
Rotational constants (GHz): 0.484, 0.236, 0.214

CSc1ccc(C)s1, C6H8S2

Harmonic vibrations (cm^-1): 44, 90, 95, 153, 192, 220, 322, 334, 411, 513, 575, 610, 685, 722, 746, 813, 893, 971, 976, 993, 1028, 1063, 1086, 1192, 1240, 1350, 1352, 1419, 1472, 1489, 1490, 1490, 1502, 1583, 3044, 3050, 3112, 3131, 3147, 3150, 3205, 3224
Zero-point energy: 77.4 kcal/mol
Entropy at 298.15 K (vibrations below 60 cm^-1 counted as 60): 399.6 J/(mol K)
Rotational constants (GHz): 3.652, 0.872, 0.781

O=C(Cc1ccc(/C=N/O)cc1)c1ccc2nonc2c1, C15H11N3O3

Harmonic vibrations (cm^-1): 16, 19, 34, 60, 84, 98, 115, 134, 173, 221, 234, 290, 307, 334, 351, 382, 407, 415, 417, 441, 445, 465, 527, 540, 579, 604, 628, 631, 651, 719, 722, 759, 775, 804, 814, 838, 858, 863, 886, 897, 903, 916, 949, 957, 962, 982, 994, 995, 1007, 1026, 1039, 1053, 1127, 1153, 1167, 1201, 1220, 1241, 1266, 1286, 1291, 1299, 1331, 1348, 1368, 1390, 1442, 1453, 1456, 1485, 1512, 1555, 1556, 1580, 1613, 1661, 1675, 1681, 1735, 3064, 3118, 3122, 3167, 3174, 3189, 3209, 3212, 3227, 3229, 3841
Zero-point energy: 148.6 kcal/mol
Entropy at 298.15 K (vibrations below 60 cm^-1 counted as 60): 559.4 J/(mol K)
Rotational constants (GHz): 0.466, 0.159, 0.131

Cc1nc(F)[nH]c1C(=O)NC(N)=O, C6H7FN4O2

Harmonic vibrations (cm^-1): 37, 61, 97, 102, 143, 168, 227, 259, 268, 322, 325, 364, 423, 475, 554, 568, 593, 598, 635, 643, 682, 717, 763, 776, 787, 894, 955, 997, 1061, 1077, 1131, 1143, 1188, 1263, 1324, 1389, 1416, 1443, 1499, 1504, 1523, 1542, 1596, 1608, 1621, 1718, 1808, 3037, 3100, 3153, 3546, 3636, 3652, 3734
Zero-point energy: 91.7 kcal/mol
Entropy at 298.15 K (vibrations below 60 cm^-1 counted as 60): 457.6 J/(mol K)
Rotational constants (GHz): 1.870, 0.428, 0.349

CC(=O)C[C@@H]1C(=O)NC(=O)[C@@H]1C=O, C8H9NO4

Harmonic vibrations (cm^-1): 38, 45, 100, 116, 121, 140, 171, 187, 256, 266, 315, 393, 441, 463, 497, 579, 596, 629, 649, 670, 717, 767, 784, 812, 881, 915, 963, 972, 1013, 1061, 1082, 1152, 1202, 1208, 1220, 1251, 1287, 1320, 1333, 1370, 1378, 1390, 1413, 1416, 1440, 1473, 1486, 1762, 1769, 1802, 1846, 3001, 3044, 3050, 3053, 3084, 3109, 3119, 3168, 3627
Zero-point energy: 104.9 kcal/mol
Entropy at 298.15 K (vibrations below 60 cm^-1 counted as 60): 462.2 J/(mol K)
Rotational constants (GHz): 1.076, 0.823, 0.599

CC(=O)C[C@@H]1C(=O)NC(=O)[C@H]1C=O, C8H9NO4

Harmonic vibrations (cm^-1): 33, 38, 81, 97, 108, 137, 156, 178, 241, 254, 300, 395, 456, 465, 520, 568, 622, 628, 649, 658, 711, 748, 783, 815, 862, 925, 975, 981, 1024, 1073, 1076, 1151, 1194, 1204, 1219, 1236, 1261, 1329, 1354, 1375, 1378, 1393, 1410, 1415, 1448, 1474, 1486, 1770, 1774, 1802, 1845, 2989, 3044, 3049, 3060, 3066, 3090, 3117, 3167, 3626
Zero-point energy: 104.8 kcal/mol
Entropy at 298.15 K (vibrations below 60 cm^-1 counted as 60): 469.6 J/(mol K)
Rotational constants (GHz): 1.087, 0.647, 0.547